Bonds broken and formed, computed (isolated molecules, 298.15 K, bond dissociation enthalpies in kcal/mol, from a machine-learned potential, ±0.5 kcal/mol):

CC(=O)NCC(C)CC=O + hydrogen, [H][H] -> CC(C)CC=O + acetamide, CC(N)=O
Broken: C-N in CC(=O)NCC(C)CC=O 97.6, H-H in hydrogen, [H][H] 104.1
Formed: C-H in CC(C)CC=O 101.8, N-H in acetamide, CC(N)=O 111.6
ΔH = 201.7 - 213.4 = -11.7 kcal/mol

CC(=O)NCC(CC=O)C(C)C + hydrogen sulfide, S -> O=CCS + CC(=O)NCCC(C)C
Broken: C-C in CC(=O)NCC(CC=O)C(C)C 81.8, S-H in hydrogen sulfide, S 90.9
Formed: C-S in O=CCS 67.1, C-H in CC(=O)NCCC(C)C 99.5
ΔH = 172.7 - 166.6 = 6.1 kcal/mol

CC(=O)NCCCC=O + hydrogen, [H][H] -> CCCC=O + acetamide, CC(N)=O
Broken: C-N in CC(=O)NCCCC=O 97.5, H-H in hydrogen, [H][H] 104.1
Formed: C-H in CCCC=O 101.5, N-H in acetamide, CC(N)=O 111.6
ΔH = 201.6 - 213.1 = -11.5 kcal/mol

CC(=O)OCC(CC=O)c1cccs1 + hydrogen chloride, Cl -> 2-chlorothiophene, Clc1cccs1 + CC(=O)OCCCC=O
Broken: C-C in CC(=O)OCC(CC=O)c1cccs1 107.3, Cl-H in hydrogen chloride, Cl 103.0
Formed: C-Cl in 2-chlorothiophene, Clc1cccs1 97.8, C-H in CC(=O)OCCCC=O 99.9
ΔH = 210.3 - 197.7 = 12.6 kcal/mol

CC(Br)CC=O + hydrogen chloride, Cl -> CC(Br)C(Cl)C=O + hydrogen, [H][H]
Broken: C-H in CC(Br)CC=O 90.7, Cl-H in hydrogen chloride, Cl 103.0
Formed: C-Cl in CC(Br)C(Cl)C=O 71.9, H-H in hydrogen, [H][H] 104.1
ΔH = 193.7 - 176.0 = 17.7 kcal/mol

CC(C)(C)C(CC=O)CC=O + hydrogen fluoride, F -> O=CCF + CC(C)(C)CCC=O
Broken: C-C in CC(C)(C)C(CC=O)CC=O 79.2, F-H in hydrogen fluoride, F 136.3
Formed: C-F in O=CCF 102.3, C-H in CC(C)(C)CCC=O 99.6
ΔH = 215.5 - 201.9 = 13.6 kcal/mol

CC(C)C(C)CC=O + chlorine, ClCl -> CC(C)C(CCl)CC=O + hydrogen chloride, Cl
Broken: C-H in CC(C)C(C)CC=O 101.4, Cl-Cl in chlorine, ClCl 57.8
Formed: C-Cl in CC(C)C(CCl)CC=O 85.9, H-Cl in hydrogen chloride, Cl 103.0
ΔH = 159.2 - 188.9 = -29.7 kcal/mol

CC(C)CC(CC=O)Cc1ccccc1 + hydrogen peroxide, OO -> benzyl alcohol, OCc1ccccc1 + CC(C)CC(O)CC=O
Broken: C-C in CC(C)CC(CC=O)Cc1ccccc1 75.9, O-O in hydrogen peroxide, OO 50.1
Formed: C-O in benzyl alcohol, OCc1ccccc1 81.3, C-O in CC(C)CC(O)CC=O 97.5
ΔH = 126.0 - 178.8 = -52.8 kcal/mol